Geometry, computed (gas phase, Å, at the energy minimum)

43
C14H20FN3O4S
H -0.739 4.494 2.320
H 0.847 -5.456 -0.089
H 0.381 -1.723 1.305
C 2.159 -4.047 -0.349
C -0.825 2.547 -0.506
H -1.408 2.114 2.899
O -3.520 -1.374 -1.002
H 3.052 -1.080 1.477
C 2.419 -1.663 0.809
C -1.538 -0.100 0.484
H 2.826 -0.745 -1.107
H -1.111 3.600 -0.534
O 0.333 2.344 -1.295
C 0.882 0.210 0.827
H -0.868 -0.036 -1.560
C -2.924 -0.499 -1.579
N 3.370 -3.509 -3.572
C 2.255 -2.840 -1.301
H -3.207 -0.201 -2.604
H -2.396 4.356 2.901
H -1.382 -1.167 0.595
H -2.088 4.565 1.186
C -1.758 0.246 -0.984
H 2.942 -4.779 -0.541
C 2.865 -3.212 -2.575
H 0.351 2.560 1.260
C -0.594 2.118 0.945
C -1.927 1.743 -1.187
F -3.164 2.125 -0.663
H 4.057 -1.895 -0.559
O 1.846 0.960 0.676
C -1.663 2.568 1.940
H 1.062 2.088 -0.712
C 2.987 -1.696 -0.603
C -1.722 4.083 2.091
H -2.646 2.196 1.657
H -2.424 0.146 1.064
H -1.937 1.989 -2.250
S 2.444 -3.388 1.341
O 0.888 -4.611 -0.540
N -0.404 0.662 1.002
H 1.223 -2.541 -1.492
N 1.054 -1.152 0.825

Structure: CC[C@@H]1[C@@H](O)[C@H](F)[C@H](C=O)CN1C(=O)N[C@@H]1C[C@@H](C#N)[C@H](O)S1

47
C14H24N4O4S
C -1.859 -4.276 -1.549
C 1.088 0.830 -0.892
H -2.386 3.245 4.626
H 2.862 2.337 -2.478
S -1.596 0.442 -0.790
C 1.721 -1.603 -1.018
C -0.123 1.691 1.202
O -1.366 2.528 3.038
C -1.016 1.330 2.383
H 2.059 0.469 -3.404
O -2.096 -5.546 -1.812
H 0.348 1.850 -2.647
C 0.289 -0.787 0.885
H 2.020 0.954 -0.330
H 1.872 3.796 -2.595
H 1.824 1.364 2.137
H -2.388 0.077 0.224
O 0.226 -4.725 -0.522
H 1.806 2.691 0.974
H 2.661 -1.384 -0.506
H -0.548 -1.065 1.526
C -0.011 0.538 0.165
C 1.222 2.182 1.737
H -1.234 -1.956 -0.997
H 0.393 -0.588 -2.363
C 0.661 -1.981 0.008
N -0.513 -2.563 -0.629
C 1.316 -0.379 -1.810
C 0.836 2.114 -1.703
H 0.120 2.751 -1.184
C 2.098 2.928 -1.978
H 1.038 2.888 2.544
N -3.348 -5.523 -2.476
H 1.060 -2.767 0.648
H 1.901 -2.440 -1.691
O 2.372 -0.142 -2.734
H -1.929 0.813 2.064
C -0.592 -3.886 -0.843
H 2.531 3.290 -1.046
C -2.152 2.283 4.181
H -0.487 0.668 3.082
H -0.620 2.528 0.709
N -3.713 -4.330 -2.543
H -3.084 1.772 3.917
N -2.797 -3.482 -1.963
H 1.145 -0.607 1.542
H -1.611 1.670 4.908

Structure: CC[C@@H]1[C@@H](O)C[C@H](NC(=O)c2nnno2)C[C@@]1(S)[C@H](C)COC

47
C14H24N4O4S
C -2.002 -1.958 4.019
C -0.502 -0.115 -1.367
H 1.214 -1.782 -0.447
S -1.469 -2.389 -0.410
H 1.359 -1.430 2.491
O 0.938 4.692 -4.599
H -1.495 0.150 -1.724
H -0.975 -2.073 4.380
C -1.403 0.062 0.991
H 2.070 1.608 1.529
H 0.132 1.199 -3.471
H -1.896 0.424 3.031
N 0.376 1.739 -2.655
C -0.592 -0.822 0.001
H 2.424 1.651 -0.868
H -2.525 -2.906 4.112
N 0.758 4.707 -6.007
O 1.430 0.895 1.483
H 2.822 -0.354 0.608
C 1.811 0.024 0.418
H -0.897 1.030 0.998
C 0.869 -1.181 0.402
H -2.507 -1.206 4.633
C 0.649 3.451 -4.263
H -0.348 -0.393 2.830
H 2.242 0.094 -1.678
C 0.390 1.118 -1.338
H -0.084 -0.827 -2.089
O -2.022 -1.592 2.658
C 1.076 -2.059 1.646
N 0.406 3.558 -6.351
H -2.939 0.704 -0.434
C -2.855 0.293 0.570
O 1.072 3.796 -1.955
H 1.852 -3.795 0.621
H 3.099 -2.648 1.108
H -1.868 -2.680 0.833
N 0.319 2.707 -5.273
C 1.808 0.751 -0.919
H -3.430 -0.629 0.607
H 2.348 -3.688 2.312
H -0.002 1.860 -0.643
H 0.146 -2.558 1.912
H -3.313 1.008 1.254
C 0.727 3.023 -2.826
C -1.371 -0.350 2.455
C 2.157 -3.107 1.410

Structure: CC[C@@H]1[C@H](O)C[C@@H](NC(=O)c2nnno2)C[C@]1(S)[C@@H](C)COC

47
C14H24N4O4S
C 1.209 0.202 -0.295
H 1.780 0.829 -3.121
H 1.353 -0.998 1.491
H 0.616 -1.845 0.133
C 1.272 1.541 0.492
N -4.763 -1.920 -0.813
C 0.667 -0.886 0.646
C -0.716 -0.517 1.171
C 0.335 0.319 -1.581
H 2.723 0.566 1.788
C 0.916 1.272 -2.626
C 3.452 2.533 1.367
H -0.643 -1.945 2.747
H -1.502 -2.801 -3.324
H 1.222 2.225 -2.198
H -1.692 1.077 2.241
H -2.094 -3.412 -1.764
C 2.310 1.562 1.633
H -0.815 2.039 0.189
H 3.303 0.712 -1.371
H -0.216 -0.828 -3.311
N -4.669 -0.741 -0.416
C -3.302 -1.817 0.770
H -1.390 -0.431 0.327
N -1.230 -1.593 2.005
O -3.862 -2.699 -0.037
H 3.993 2.267 0.458
H 0.953 -1.642 -2.264
H -0.640 0.713 -1.287
S 2.891 -0.392 -0.737
O -2.651 -3.310 2.452
C -2.347 -2.319 1.819
C -1.256 -2.941 -2.267
H -0.377 -3.589 -2.194
N -3.745 -0.610 0.600
H 1.816 1.859 2.557
O -1.019 -1.698 -1.637
H 4.166 2.536 2.190
C 0.053 -1.016 -2.265
H 0.090 3.827 1.216
H 3.074 3.550 1.250
H 0.166 1.479 -3.388
C -0.128 1.898 1.028
O -0.102 3.091 1.801
H 1.548 2.330 -0.215
H -0.063 0.716 2.816
C -0.687 0.806 1.922

Structure: CC[C@@H]1[C@H](O)C[C@H](NC(=O)c2nnno2)C[C@@]1(S)[C@@H](C)COC

29
C9H15F3OS
H 0.625 -1.985 2.025
F -2.288 0.789 -3.031
C -1.633 -0.117 -2.291
H 3.861 -0.157 1.229
C -0.277 -0.493 -0.163
C -0.145 1.637 -1.267
S -2.550 1.054 0.007
H 0.561 1.302 -2.029
H 1.552 2.278 -0.052
C -1.130 0.494 -0.991
H -1.736 -2.056 0.071
H 0.442 0.379 1.704
H -1.605 -0.990 1.454
H -0.623 -3.227 1.947
O 1.992 -0.157 0.470
H -0.636 2.538 -1.629
F -0.616 -0.565 -3.043
H 2.579 0.047 2.445
C -0.071 -2.495 1.360
H -2.875 2.078 -0.792
H -0.020 2.440 0.732
H 0.521 -3.028 0.617
H 3.027 1.401 1.385
C 2.905 0.315 1.435
C 0.574 1.816 0.066
C -1.023 -1.512 0.690
C 0.696 0.394 0.638
H 0.349 -1.030 -0.881
F -2.457 -1.149 -2.104

Structure: CC[C@@H]1[C@@H](OC)CC[C@@]1(S)C(F)(F)F

29
C9H15F3OS
H 0.323 1.953 -0.525
H 3.349 0.466 -1.481
C 0.479 0.996 -0.015
F 0.579 -2.464 0.151
C -1.224 0.554 -2.489
H 2.352 1.934 -1.590
C -1.100 -0.497 -1.393
O 1.516 0.284 -0.661
H -0.273 1.056 -2.659
H 3.108 1.481 -0.048
H -1.605 0.843 0.173
F -1.536 -2.825 0.335
H -3.077 -0.821 1.329
H 1.737 1.551 1.697
C 2.635 1.091 -0.953
H -0.318 -1.206 -1.657
H -1.966 1.310 -2.229
H -2.033 -1.057 -1.320
C -0.794 0.145 -0.044
H 0.336 -0.263 3.098
H 0.012 1.867 1.888
H 1.383 -0.855 1.811
C -0.484 -2.257 0.937
F -0.263 -2.939 2.067
C 0.513 -0.235 2.025
C 0.742 1.168 1.476
C -0.696 -0.774 1.222
H -1.529 0.096 -3.429
S -2.167 -0.602 2.286

Structure: CC[C@@H]1[C@H](OC)CC[C@]1(S)C(F)(F)F